Computed geometry (gas phase, Å, at the energy minimum)

CC[C@H]1C=C[C@H](Br)C=C1, C8H11Br:

Rotational constants (GHz): 3.334, 0.522, 0.501

20
C8H11Br
C 1.7641 -1.1592 -0.7903
C 0.7880 -1.7564 0.2129
C -0.3413 -0.7895 0.6165
C 0.2024 0.4221 1.3061
C -0.0605 1.6771 0.9382
C -0.9494 2.0027 -0.2044
Br -2.5168 3.0240 0.4959
C -1.4608 0.8198 -0.9400
C -1.1920 -0.4304 -0.5610
H 2.5421 -1.8757 -1.0485
H 1.2527 -0.8701 -1.7081
H 2.2443 -0.2688 -0.3851
H 0.3349 -2.6597 -0.2010
H 1.3222 -2.0587 1.1164
H -0.9708 -1.3298 1.3344
H 0.8599 0.2472 2.1502
H 0.3648 2.5109 1.4800
H -0.5044 2.7369 -0.8709
H -2.0833 1.0123 -1.8031
H -1.5961 -1.2546 -1.1382

CC[C@H]1C=C[C@H](C(=O)O)C=C1, C9H12O2:

Rotational constants (GHz): 2.605, 0.636, 0.585

23
C9H12O2
C 0.9119 0.3101 -2.5449
C 1.3999 -0.9403 -1.8285
C 0.8875 -1.0605 -0.3809
C 1.3834 0.0663 0.4726
C 0.5980 0.9051 1.1448
C -0.8974 0.8262 1.1189
C -1.4575 0.7879 2.5280
O -0.8174 0.7522 3.5435
O -2.8084 0.8154 2.5203
C -1.4095 -0.3399 0.3167
C -0.6055 -1.1734 -0.3410
H 1.2437 1.2108 -2.0293
H -0.1767 0.3360 -2.5882
H 1.2914 0.3451 -3.5648
H 2.4919 -0.9539 -1.8086
H 1.0861 -1.8298 -2.3796
H 1.3060 -1.9926 0.0172
H 2.4588 0.1896 0.5338
H 1.0326 1.6836 1.7571
H -1.3091 1.7450 0.6821
H -3.0820 0.7836 3.4456
H -2.4817 -0.4793 0.2918
H -1.0458 -1.9872 -0.9067

CC[C@H]1C=C[C@H](C(C)(C)C)C=C1, C12H20:

Rotational constants (GHz): 2.010, 0.535, 0.509

32
C12H20
C 1.5843 -0.2635 -3.4148
C 2.5695 0.1644 -2.3367
C 1.9346 0.2737 -0.9380
C 0.8628 1.3206 -0.9147
C -0.3793 1.1157 -0.4750
C -0.8705 -0.1823 0.0982
C -1.3816 -0.0309 1.5653
C -0.2489 0.4040 2.4905
C -2.5034 1.0068 1.6121
C -1.9498 -1.3651 2.0497
C 0.1676 -1.2586 -0.0395
C 1.4091 -1.0530 -0.4808
H 2.0713 -0.3190 -4.3872
H 0.7580 0.4429 -3.4893
H 1.1609 -1.2420 -3.1907
H 3.3971 -0.5471 -2.2867
H 3.0045 1.1326 -2.5955
H 2.7369 0.5828 -0.2563
H 1.1288 2.2945 -1.3125
H -1.0907 1.9300 -0.5321
H -1.7538 -0.4917 -0.4774
H -0.6162 0.5018 3.5132
H 0.5609 -0.3258 2.4872
H 0.1611 1.3658 2.1817
H -3.2950 0.7603 0.9017
H -2.9441 1.0324 2.6094
H -2.1403 2.0086 1.3873
H -2.7099 -1.7407 1.3615
H -1.1751 -2.1234 2.1524
H -2.4166 -1.2368 3.0271
H -0.1245 -2.2636 0.2380
H 2.0923 -1.8934 -0.5482

CC[C@H]1C=C[C@@H](C(C)C)C=C1, C11H18:

Rotational constants (GHz): 1.897, 0.734, 0.690

29
C11H18
C 0.0011 -0.5507 -2.7271
C 0.6841 -1.8181 -2.2356
C 0.9378 -1.8347 -0.7178
C 1.8628 -0.7317 -0.2993
C 1.5905 0.1459 0.6666
C 0.3242 0.1576 1.4702
C -0.3216 1.5629 1.4633
C -1.4592 1.6679 2.4719
C -0.7934 1.9704 0.0739
C -0.6179 -0.9214 1.0237
C -0.3449 -1.7990 0.0572
H -0.9625 -0.4109 -2.2379
H 0.6086 0.3282 -2.5137
H -0.1670 -0.5933 -3.8024
H 0.0766 -2.6891 -2.4924
H 1.6415 -1.9439 -2.7465
H 1.4327 -2.7906 -0.5038
H 2.8071 -0.6624 -0.8288
H 2.3184 0.9141 0.9056
H 0.5899 -0.0391 2.5178
H 0.4652 2.2578 1.7745
H -2.3049 1.0444 2.1801
H -1.1390 1.3606 3.4682
H -1.8189 2.6949 2.5344
H -1.5823 1.3020 -0.2745
H -1.1920 2.9850 0.0879
H 0.0191 1.9308 -0.6505
H -1.5708 -0.9873 1.5348
H -1.0849 -2.5500 -0.1997

CC[C@H]1C=C[C@H](C(F)F)C=C1, C9H12F2:

Rotational constants (GHz): 2.513, 0.595, 0.542

23
C9H12F2
C 1.7439 0.9310 -1.8079
C 2.2245 0.8954 -0.3647
C 1.1723 0.3495 0.6193
C -0.0442 1.2234 0.6536
C -1.2831 0.8032 0.3996
C -1.6176 -0.6209 0.0655
C -2.6409 -1.1562 1.0483
F -3.7683 -0.3956 1.0110
F -3.0106 -2.4178 0.6987
C -0.4089 -1.5099 0.0492
C 0.8236 -1.0737 0.3064
H 0.8606 1.5607 -1.9099
H 1.4804 -0.0668 -2.1570
H 2.5178 1.3255 -2.4641
H 3.1215 0.2771 -0.2870
H 2.5082 1.8999 -0.0429
H 1.6363 0.3750 1.6124
H 0.1192 2.2711 0.8814
H -2.1088 1.5017 0.4325
H -2.1178 -0.6621 -0.9092
H -2.2806 -1.1800 2.0765
H -0.5760 -2.5537 -0.1821
H 1.6485 -1.7768 0.2703

CC[C@H]1C=C[C@@H](Cc2ccccc2)C=C1, C15H18:

Rotational constants (GHz): 0.888, 0.535, 0.442

33
C15H18
C -1.6546 0.3977 1.4949
C -0.8093 0.1347 2.7317
C 0.6467 -0.2468 2.4116
C 0.7247 -1.5272 1.6351
C 1.3893 -1.6697 0.4889
C 2.1467 -0.5659 -0.1853
C 1.7307 -0.4077 -1.6678
C 0.2920 -0.0200 -1.8655
C -0.6994 -0.9939 -1.9884
C -2.0342 -0.6391 -2.1486
C -2.3994 0.7020 -2.1888
C -1.4205 1.6827 -2.0724
C -0.0873 1.3217 -1.9118
C 2.0314 0.7262 0.5653
C 1.3678 0.8664 1.7125
H -1.2394 1.2091 0.8979
H -2.6733 0.6669 1.7718
H -1.6987 -0.4811 0.8521
H -1.2531 -0.6705 3.3223
H -0.7986 1.0207 3.3710
H 1.1395 -0.4106 3.3786
H 0.1993 -2.3793 2.0532
H 1.3964 -2.6353 -0.0053
H 3.2069 -0.8486 -0.2143
H 2.3778 0.3440 -2.1247
H 1.9268 -1.3528 -2.1786
H -0.4219 -2.0398 -1.9628
H -2.7877 -1.4085 -2.2448
H -3.4362 0.9800 -2.3136
H -1.6941 2.7280 -2.1095
H 0.6697 2.0905 -1.8249
H 2.5288 1.5865 0.1301
H 1.3329 1.8398 2.1900